## Calculated bond dissociation enthalpies of CC(C)(C)N1CCOC(CN)C1 (gas phase, 298.15 K, ±0.02 eV)

bond: radicals formed; bond dissociation enthalpy (eV)
- C-H: [CH2]C(C)(C)N1CCOC(CN)C1 + [H]; 4.421
- N-H: CC(C)(C)N1CCOC(C[NH])C1 + [H]; 4.336
- C-H: CC(C)(C)N1C[CH]OC(CN)C1 + [H]; 4.215
- C-H: CC(C)(C)N1CCO[C](CN)C1 + [H]; 4.183
- C-H: CC(C)(C)N1[CH]COC(CN)C1 + [H]; 4.008
- C-H: CC(C)(C)N1CCOC([CH]N)C1 + [H]; 3.993
- C-H: CC(C)(C)N1[CH]C(CN)OCC1 + [H]; 3.983
- C-N: [CH2]C1CN(C(C)(C)C)CCO1 + [NH2]; 3.780
- C-C: CC(C)(C)N1C[CH]OCC1 + [CH2]N; 3.584
- C-C: [CH3] + C[C](C)N1CCOC(CN)C1; 3.521
- C-N: C[C](C)C + NCC1C[N]CCO1; 3.292